Conformers (calculated, gas phase, atoms numbered as in the SMILES, hydrogens last, ±0.004 eV)

COCCCCCSC:

| conformer | shape | relative energy (eV) |
| --- | --- | --- |
| 1 | C1-O2-C3-C4 180°; O2-C3-C4-C5 -63°; C3-C4-C5-C6 -179°; C4-C5-C6-C7 180°; C5-C6-C7-S8 -178° | 0.000 |
| 2 | C1-O2-C3-C4 -179°; O2-C3-C4-C5 63°; C3-C4-C5-C6 180°; C4-C5-C6-C7 179°; C5-C6-C7-S8 63° | 0.005 |
| 3 | C1-O2-C3-C4 180°; O2-C3-C4-C5 -55°; C3-C4-C5-C6 -57°; C4-C5-C6-C7 -173°; C5-C6-C7-S8 -177° | 0.011 |
| 4 | C1-O2-C3-C4 -180°; O2-C3-C4-C5 179°; C3-C4-C5-C6 179°; C4-C5-C6-C7 177°; C5-C6-C7-S8 61° | 0.016 |
| 5 | C1-O2-C3-C4 179°; O2-C3-C4-C5 -59°; C3-C4-C5-C6 -65°; C4-C5-C6-C7 -180°; C5-C6-C7-S8 179° | 0.017 |

CC(=O)Oc1cnc(N)nc1:

| conformer | shape | relative energy (eV) |
| --- | --- | --- |
| 1 | C1-C2-O4-C5 177°; C2-O4-C5-C6 -122°; N7-C8-N9-H16 19° | 0.000 |
| 2 | C1-C2-O4-C5 0°; C2-O4-C5-C6 -92°; N7-C8-N9-H16 -17° | 0.190 |

NNc1nc(B(O)O)c(Br)nc1S:

| conformer | shape | relative energy (eV) |
| --- | --- | --- |
| 1 | H14-N1-N2-C3 -85°; N1-N2-C3-N4 12°; N4-C5-B6-O7 1°; C5-B6-O7-H17 0°; C5-B6-O8-H18 -180°; hydrogen bond O7-H···N4 2.14 Å | 0.000 |
| 2 | H14-N1-N2-C3 -28°; N1-N2-C3-N4 136°; N4-C5-B6-O7 -179°; C5-B6-O7-H17 0°; C5-B6-O8-H18 0°; hydrogen bond O8-H···N4 2.16 Å | 0.056 |
| 3 | H14-N1-N2-C3 155°; N1-N2-C3-N4 -7°; N4-C5-B6-O7 -1°; C5-B6-O7-H17 0°; C5-B6-O8-H18 180°; hydrogen bond O7-H···N4 2.11 Å | 0.161 |
| 4 | H14-N1-N2-C3 -61°; N1-N2-C3-N4 6°; N4-C5-B6-O7 -169°; C5-B6-O7-H17 -3°; C5-B6-O8-H18 -180° | 0.285 |
| 5 | H14-N1-N2-C3 26°; N1-N2-C3-N4 -134°; N4-C5-B6-O7 77°; C5-B6-O7-H17 -178°; C5-B6-O8-H18 180° | 0.375 |

COC(=O)[C@H](C)CC(C)C:

| conformer | shape | relative energy (eV) |
| --- | --- | --- |
| 1 | C1-O2-C3-O4 1°; O2-C3-C5-C6 -125°; C3-C5-C7-C8 -58°; C5-C7-C8-C9 176° | 0.000 |
| 2 | C1-O2-C3-O4 0°; O2-C3-C5-C6 -98°; C3-C5-C7-C8 -80°; C5-C7-C8-C9 60° | 0.028 |
| 3 | C1-O2-C3-O4 1°; O2-C3-C5-C6 -155°; C3-C5-C7-C8 -179°; C5-C7-C8-C9 -179° | 0.030 |
| 4 | C1-O2-C3-O4 -1°; O2-C3-C5-C6 -84°; C3-C5-C7-C8 -179°; C5-C7-C8-C9 -179° | 0.047 |
| 5 | C1-O2-C3-O4 0°; O2-C3-C5-C6 -104°; C3-C5-C7-C8 -76°; C5-C7-C8-C9 60° | 0.056 |

COC(=O)C[C@H](C)CS(C)(=O)=O:

| conformer | shape | relative energy (eV) |
| --- | --- | --- |
| 1 | C1-O2-C3-O4 -5°; O2-C3-C5-C6 -160°; C3-C5-C6-C7 -150°; C5-C6-C8-S9 -60°; C6-C8-S9-C10 -62° | 0.000 |
| 2 | C1-O2-C3-O4 2°; O2-C3-C5-C6 176°; C3-C5-C6-C7 69°; C5-C6-C8-S9 -58°; C6-C8-S9-C10 -169° | 0.023 |
| 3 | C1-O2-C3-O4 -2°; O2-C3-C5-C6 162°; C3-C5-C6-C7 -71°; C5-C6-C8-S9 -77°; C6-C8-S9-C10 -67° | 0.056 |
| 4 | C1-O2-C3-O4 0°; O2-C3-C5-C6 177°; C3-C5-C6-C7 -171°; C5-C6-C8-S9 -174°; C6-C8-S9-C10 158° | 0.074 |
| 5 | C1-O2-C3-O4 -2°; O2-C3-C5-C6 165°; C3-C5-C6-C7 -67°; C5-C6-C8-S9 -69°; C6-C8-S9-C10 -170° | 0.079 |

CC(C)(C)c1c[nH]c(O)n1:

| conformer | shape | relative energy (eV) |
| --- | --- | --- |
| 1 | C1-C2-C5-C6 0°; N7-C8-O9-H22 -180° | 0.000 |
| 2 | C1-C2-C5-C6 -179°; N7-C8-O9-H22 180° | 0.105 |
| 3 | C1-C2-C5-C6 -121°; N7-C8-O9-H22 -2° | 0.277 |